Computed bonds broken and formed (isolated molecules, 298.15 K, bond dissociation enthalpies in kJ/mol, machine-learned potential, ±2 kJ/mol):

C=C(C=CCN)C(F)F + hydrogen chloride (Cl) -> C=C(C=CCN)C(F)(F)Cl + hydrogen ([H][H]): ΔH 63.1 kJ/mol
  broken: C-H in C=C(C=CCN)C(F)F 388.4, Cl-H in hydrogen chloride (Cl) 431.1
  formed: C-Cl in C=C(C=CCN)C(F)(F)Cl 321.0, H-H in hydrogen ([H][H]) 435.4